## Calculated enthalpies of isomers (gas phase, 298.15 K, ±0.3 kcal/mol)

### C12H21BN2O5S

isomer,enthalpy above the lowest of these (kcal/mol)
C=C(C(=O)O)[C@H]1N(B(O)O)[C@H](OC)N[C@@H]2CSCC[C@]21C,0.0
C=C(C(=O)O)[C@H]1N(B(O)O)[C@@H](OC)N[C@H]2CSCC[C@]12C,0.0
C=C(C(=O)O)[C@H]1N(B(O)O)[C@H](OC)N[C@H]2CSCC[C@]12C,1.1
C=C(C(=O)O)[C@H]1N(B(O)O)[C@H](OC)N[C@@H]2CSCC[C@@]21C,1.4

### C11H10ClNO3

isomer,enthalpy above the lowest of these (kcal/mol)
NC(=O)C(=O)/C=C/[C@H](O)c1ccc(Cl)cc1,0.0
NC(=O)C(=O)/C=C\[C@H](O)c1ccc(Cl)cc1,0.9